Vibrations of C#C/C=N\OC(=O)CCC(=O)O, C7H7NO4, calculated (gas phase, harmonic)

Vibrational wavenumbers, cm⁻¹: 14, 34, 48, 81, 87, 128, 184, 249, 262, 295, 338, 381, 506, 525, 549, 588, 632, 643, 660, 666, 672, 740, 828, 897, 924, 928, 976, 1003, 1032, 1083, 1147, 1175, 1226, 1265, 1326, 1336, 1402, 1439, 1459, 1465, 1642, 1819, 1850, 2165, 3068, 3076, 3122, 3134, 3200, 3459, 3773
Zero-point energy: 355.9 kJ/mol
Entropy at 298.15 K (vibrations below 60 cm^-1 counted as 60): 465.9 J/(mol K)
Rotational constants (GHz): 2.241, 0.408, 0.389